Computed torsional energies (gas phase, the rest relaxed at each angle, atoms numbered as in the SMILES, hydrogens last, ±0.1 kcal/mol):

C1=CC(c2ccco2)C=C1:

C2-C3-C4-C5 angle (degrees): relative energy (kcal/mol)
- 0: 0.1
- 60: 1.0
- 120: 0.1
- 180: 2.4
- 240: 0.1
- 300: 1.0

C[P@@H]c1cccs1:

C1-P2-C3-C4 angle (degrees): relative energy (kcal/mol)
- 0: 1.7
- 60: 1.3
- 120: 1.8
- 180: 1.5
- 240: 0.0
- 300: 1.9

COc1ccc(C(C)=O)o1:

C1-O2-C3-C4 angle (degrees): relative energy (kcal/mol)
- 0: 0.0
- 60: 2.9
- 120: 2.0
- 180: 1.1
- 240: 2.0
- 300: 2.9

CC(=O)[C@@H](C)F:

C1-C2-C4-C5 angle (degrees): relative energy (kcal/mol)
- 0: 5.5
- 60: 2.8
- 120: 3.8
- 180: 1.7
- 240: 0.0
- 300: 1.9